Calculated proton affinity by substituent (gas phase, 298.15 K, ±0.5 kcal/mol)

substituent: molecule, product, proton affinity (kcal/mol)
carboxy: CC(=O)OC(CC#N)C(=O)O, CC(=[OH+])OC(CC#N)C(=O)O, 193.6
methyl: CC(=O)OC(C)CC#N, CC(=[OH+])OC(C)CC#N, 196.5
H: CC(=O)OCCC#N, CC(=[OH+])OCCC#N, 193.8
methylsulfonyl: CC(=O)OC(CC#N)S(C)(=O)=O, CC(=[OH+])OC(CC#N)S(C)(=O)=O, 186.8
cyclopropyl: CC(=O)OC(CC#N)C1CC1, CC(=[OH+])OC(CC#N)C1CC1, 198.6
2-furyl: CC(=O)OC(CC#N)c1ccco1, CC(=[OH+])OC(CC#N)c1ccco1, 198.1